Bonds broken and formed (computed, isolated molecules, 298.15 K, bond dissociation enthalpies in kJ/mol, machine-learned potential, ±2 kJ/mol)

C#CCCCCC(=C)C + N (ammonia) → C#CCCCN + C=C(C)C (isobutene); broken C-C in C#CCCCCC(=C)C 320, N-H in N (ammonia) 449; formed C-N in C#CCCCN 360, C-H in C=C(C)C (isobutene) 372; ΔH 769 - 732 = 37 kJ/mol